Computed enthalpies of isomers of C14H17N3O2S (gas phase, 298.15 K, ±0.04 eV):

isomer: ΔH relative to the lowest isomer listed (eV)
- O=S(=O)(Nc1cnc2cccnc2c1)C1CCCCC1: 0.000
- CC(C)c1cc(SCCO)n(C(=O)c2ccccn2)n1: 0.944
- C=Cc1nccc(NC(=O)[C@]23CC[C@H]2COCSC3)n1: 1.166
- C[C@H]1C[C@@H](Cc2cnnc(Oc3cccs3)n2)CCO1: 1.991